Vibrations (computed, gas phase, harmonic):

CC(=O)NCC(=O)CNC(C)=O, C7H12N2O3:

Frequencies (harmonic, cm-1): 18, 27, 42, 48, 58, 69, 78, 149, 160, 177, 218, 286, 317, 427, 433, 460, 485, 495, 614, 631, 638, 647, 688, 840, 872, 974, 1005, 1008, 1019, 1061, 1062, 1063, 1085, 1194, 1195, 1224, 1263, 1272, 1277, 1366, 1400, 1409, 1423, 1479, 1480, 1484, 1490, 1497, 1501, 1542, 1554, 1743, 1744, 1776, 3029, 3038, 3054, 3059, 3060, 3066, 3140, 3142, 3154, 3156, 3633, 3636
Zero-point energy: 122.4 kcal/mol
Entropy at 298.15 K (vibrations below 60 cm^-1 counted as 60): 513.7 J/(mol K)
Rotational constants (GHz): 3.397, 0.292, 0.271

CC(C)(C)c1cc(CCO)c(C#CSCC#N)nn1, C14H17N3OS:

Frequencies (harmonic, cm-1): 24, 26, 43, 58, 66, 92, 98, 113, 143, 168, 179, 198, 208, 226, 246, 271, 284, 304, 310, 320, 336, 343, 360, 376, 396, 428, 465, 484, 499, 510, 541, 567, 575, 628, 685, 718, 735, 789, 804, 834, 873, 892, 927, 950, 953, 958, 967, 976, 1041, 1046, 1052, 1053, 1099, 1113, 1146, 1189, 1205, 1207, 1246, 1250, 1265, 1278, 1290, 1298, 1326, 1394, 1400, 1409, 1411, 1426, 1437, 1445, 1457, 1484, 1487, 1490, 1494, 1506, 1511, 1515, 1525, 1565, 1630, 2235, 2308, 3017, 3030, 3032, 3042, 3055, 3081, 3081, 3108, 3111, 3112, 3112, 3114, 3121, 3136, 3141, 3182, 3768
Zero-point energy: 180.7 kcal/mol
Entropy at 298.15 K (vibrations below 60 cm^-1 counted as 60): 614.1 J/(mol K)
Rotational constants (GHz): 0.661, 0.164, 0.139

O=C(O[C@@H]1CCCc2ncccc21)c1cccnc1B(O)O, C15H15BN2O4:

Frequencies (harmonic, cm-1): 19, 32, 40, 46, 88, 97, 111, 120, 154, 192, 202, 248, 253, 277, 323, 336, 357, 376, 391, 412, 446, 473, 489, 509, 545, 562, 567, 586, 597, 656, 661, 662, 704, 736, 749, 761, 780, 795, 821, 840, 847, 864, 879, 902, 932, 971, 977, 977, 1005, 1008, 1009, 1027, 1058, 1072, 1075, 1088, 1106, 1113, 1137, 1152, 1172, 1179, 1201, 1223, 1241, 1250, 1257, 1260, 1285, 1296, 1325, 1363, 1376, 1378, 1383, 1391, 1400, 1460, 1471, 1483, 1485, 1487, 1489, 1495, 1506, 1607, 1623, 1630, 1638, 1769, 3024, 3039, 3054, 3094, 3096, 3099, 3104, 3169, 3177, 3197, 3198, 3212, 3214, 3756, 3843
Zero-point energy: 182.4 kcal/mol
Entropy at 298.15 K (vibrations below 60 cm^-1 counted as 60): 576.9 J/(mol K)
Rotational constants (GHz): 0.511, 0.205, 0.194

CC(=O)[C@@]12CCC[C@@H]1[C@@H](Cl)CC[C@@H](C)C2, C13H21ClO:

Frequencies (harmonic, cm-1): 48, 64, 99, 121, 151, 180, 185, 197, 213, 241, 280, 298, 304, 330, 355, 374, 396, 424, 434, 494, 524, 554, 605, 625, 646, 691, 758, 791, 841, 856, 884, 889, 922, 939, 949, 965, 968, 985, 1010, 1030, 1039, 1055, 1075, 1096, 1115, 1128, 1149, 1166, 1176, 1200, 1216, 1244, 1254, 1267, 1272, 1279, 1312, 1322, 1332, 1341, 1347, 1357, 1365, 1383, 1390, 1401, 1409, 1412, 1420, 1428, 1470, 1482, 1486, 1491, 1494, 1497, 1505, 1505, 1508, 1514, 1755, 3012, 3023, 3024, 3027, 3031, 3039, 3041, 3050, 3053, 3063, 3067, 3073, 3078, 3081, 3085, 3097, 3098, 3110, 3112, 3121, 3163
Zero-point energy: 201.2 kcal/mol
Entropy at 298.15 K (vibrations below 60 cm^-1 counted as 60): 501.8 J/(mol K)
Rotational constants (GHz): 0.618, 0.502, 0.454